Distorted molecules, calculated forces (hartree/bohr, ±0.00018) and positions (bohr). Atoms in the order of the SMILES, hydrogens last

N[C@H](Cc1cccs1)c1ccncc1

Energy above the relaxed shape: 0.0504 hartree

atom Fx Fy Fz x y z
N1 -0.0889 -0.0024 -0.0095 -0.777 -1.007 2.973
C2 -0.0043 0.0053 0.0040 0.447 0.451 1.027
C3 0.0123 0.0791 0.0109 -0.912 0.037 -1.588
C4 0.0432 0.0000 0.0151 -3.580 1.001 -1.716
C5 -0.0775 0.0744 -0.0008 -5.610 -0.468 -1.524
C6 0.0646 0.0022 -0.0003 -7.983 1.182 -1.431
C7 -0.0633 -0.0654 -0.0041 -7.224 3.758 -1.410
S8 0.0291 -0.0022 -0.0038 -4.159 4.213 -1.604
C9 0.0330 0.0133 0.0009 3.102 -0.433 0.838
C10 0.0105 0.0249 -0.0198 5.086 1.189 0.307
C11 -0.0611 0.0088 0.0255 7.602 0.295 -0.035
N12 0.0118 -0.0515 -0.0075 8.201 -2.014 0.431
C13 0.0269 -0.0037 0.0137 6.302 -3.651 0.907
C14 -0.0429 -0.0325 -0.0074 3.876 -2.896 1.264
H15 0.0050 0.0103 -0.0059 -0.166 -0.935 4.782
H16 0.0639 -0.0144 0.0067 -2.847 -0.550 2.926
H17 -0.0001 -0.0019 -0.0079 0.472 2.482 1.501
H18 -0.0016 -0.0138 0.0107 0.176 1.144 -3.025
H19 0.0024 -0.0561 -0.0139 -0.877 -1.836 -2.005
H20 0.0019 -0.0456 0.0005 -5.644 -2.399 -1.482
H21 0.0017 0.0083 0.0017 -9.873 0.393 -1.471
H22 -0.0032 0.0212 0.0025 -8.663 5.129 -1.605
H23 -0.0006 -0.0107 0.0018 4.751 3.221 -0.003
H24 0.0297 0.0331 -0.0115 9.097 1.483 -0.371
H25 -0.0024 0.0097 -0.0031 6.850 -5.624 1.235
H26 0.0099 0.0096 0.0014 2.420 -4.344 1.631

O/C(=C/c1ccc(C(F)(F)F)cc1)C[SiH3]

Energy above the relaxed shape: 0.0102 hartree

atom Fx Fy Fz x y z
O1 0.0104 0.0000 -0.0001 -3.646 -3.076 -5.325
C2 0.0087 0.0048 -0.0027 -2.120 -1.890 -3.612
C3 -0.0085 0.0039 0.0049 -3.031 -0.745 -1.547
C4 -0.0377 -0.0304 0.0126 -1.538 0.649 0.363
C5 0.0080 0.0134 0.0061 -2.180 0.261 2.923
C6 0.0136 0.0077 -0.0129 -0.918 1.568 4.832
C7 -0.0141 -0.0145 -0.0305 1.029 3.241 4.183
C8 0.0381 -0.0087 0.0133 2.491 4.540 6.143
F9 -0.0116 0.0020 -0.0094 4.703 3.276 6.713
F10 -0.0156 0.0037 0.0130 1.310 4.693 8.321
F11 -0.0026 0.0097 -0.0063 3.238 6.842 5.497
C12 0.0233 0.0241 0.0468 1.607 3.582 1.590
C13 0.0133 0.0084 -0.0443 0.306 2.347 -0.222
C14 -0.0054 -0.0359 0.0087 0.598 -2.125 -4.295
Si15 -0.0098 0.0137 0.0090 1.485 -5.646 -4.843
H16 -0.0120 -0.0002 0.0007 -5.343 -2.775 -4.822
H17 0.0091 -0.0003 -0.0009 -5.075 -0.870 -1.183
H18 -0.0023 -0.0055 -0.0071 -3.698 -0.953 3.526
H19 -0.0060 -0.0035 0.0057 -1.333 1.319 6.795
H20 -0.0056 -0.0036 -0.0021 3.124 4.901 1.137
H21 -0.0056 -0.0056 0.0141 0.775 2.772 -2.215
H22 0.0033 0.0046 0.0035 1.795 -1.447 -2.796
H23 0.0031 0.0134 -0.0162 1.037 -1.205 -6.022
H24 0.0001 -0.0014 -0.0010 0.557 -6.505 -7.312
H25 0.0037 -0.0011 -0.0009 4.247 -5.820 -4.739
H26 0.0020 0.0016 -0.0043 0.374 -7.183 -2.765

CC(=O)OCN(C=O)C[N+](=O)[O-]

Energy above the relaxed shape: 0.0277 hartree

atom Fx Fy Fz x y z
C1 0.0006 0.0002 0.0008 2.224 3.270 3.888
C2 -0.0001 -0.0005 -0.0005 2.370 1.298 1.879
O3 0.0001 0.0001 0.0002 3.452 1.492 -0.113
O4 0.0005 0.0006 0.0014 1.060 -0.801 2.542
C5 0.0056 0.0024 -0.0041 0.901 -2.700 0.632
N6 -0.0192 -0.0269 0.0348 -1.057 -2.246 -1.177
C7 -0.0164 0.1239 -0.2018 -3.501 -3.192 -0.485
O8 0.0467 -0.0326 0.0688 -5.259 -2.609 -2.047
C9 -0.0103 -0.0038 0.0026 -0.685 -0.684 -3.319
N10 -0.0008 -0.0001 0.0005 -1.469 2.047 -2.858
O11 0.0000 0.0004 0.0002 -2.226 2.650 -0.775
O12 0.0002 0.0002 -0.0004 -1.259 3.426 -4.684
H13 -0.0001 0.0002 -0.0003 2.520 2.435 5.742
H14 -0.0003 -0.0002 0.0000 3.609 4.733 3.513
H15 -0.0001 0.0001 -0.0001 0.332 4.078 3.841
H16 0.0009 -0.0001 0.0004 0.470 -4.427 1.649
H17 0.0011 -0.0004 0.0010 2.707 -2.856 -0.330
H18 -0.0090 -0.0624 0.0950 -3.621 -4.186 1.043
H19 0.0000 0.0000 0.0003 -1.869 -1.285 -4.882
H20 0.0007 -0.0009 0.0013 1.290 -0.578 -3.843

CC[C@H](CB(O)O)C(=O)O

Energy above the relaxed shape: 0.1674 hartree

atom Fx Fy Fz x y z
C1 -0.1753 0.0120 -0.0417 -2.757 -0.987 -3.615
C2 0.2553 -0.0095 -0.0236 -1.589 0.523 -1.930
C3 -0.0658 0.0209 -0.0257 0.299 -1.013 0.046
C4 -0.0730 -0.1358 0.1145 1.707 0.999 1.579
B5 0.0410 0.0914 0.0419 -0.056 2.377 3.417
O6 0.0721 -0.0355 -0.0543 0.847 4.762 4.679
O7 -0.0063 -0.0538 -0.0346 -2.322 1.711 4.180
C8 0.0732 -0.0235 -0.0924 2.185 -2.605 -1.230
O9 -0.0510 -0.0065 0.0747 3.371 -2.153 -3.293
O10 -0.0473 0.0348 0.0356 2.806 -4.750 0.056
H11 0.0288 -0.0183 0.0362 -4.077 0.143 -5.115
H12 -0.0039 -0.0147 -0.0175 -4.200 -1.863 -2.369
H13 0.0539 -0.0589 -0.0395 -2.007 -2.257 -4.754
H14 -0.0778 0.0931 0.0708 -2.421 1.894 -1.144
H15 -0.0391 -0.0201 0.0160 0.139 1.680 -2.978
H16 0.0287 0.0113 0.0133 -1.195 -2.255 0.923
H17 -0.0255 0.0313 -0.0225 2.968 -0.309 3.001
H18 0.0887 0.0719 -0.0771 3.002 1.817 0.649
H19 -0.0869 -0.0103 0.0273 2.826 5.054 4.059
H20 -0.0153 0.0303 0.0279 -3.304 2.707 5.207
H21 0.0254 -0.0100 -0.0292 3.883 -5.883 -0.742